**Computed electron affinities of radicals (gas phase, 298.15 K, ±1.9 kJ/mol)**

radical: anion | electron affinity (kJ/mol)
C=NC(=O)[CH]C(=C)C: C=NC(=O)[CH-]C(=C)C | 200.2